Computed heats of reaction (gas phase, 298.15 K, ±0.04 eV):

reaction	type	heat of reaction (eV)
COC(=O)c1ccc2ccc(C(C)=O)cc2n1 + chlorine, ClCl -> CC(=O)c1ccc2ccc(C(=O)OCCl)nc2c1 + hydrogen chloride, Cl	chlorination of a saturated carbon	-1.208
COC(=O)c1ccc2ccc(C(C)=O)cc2n1 + hydrogen, [H][H] -> COC(=O)c1ccc2ccc(C(C)O)cc2n1	hydrogenation of the C=O bond	-0.540